Computed electron affinities of radicals (gas phase, 298.15 K, ±0.4 kcal/mol):

| radical | anion | electron affinity (kcal/mol) |
| --- | --- | --- |
| [O]C=CC[SiH3] | [O-]C=CC[SiH3] | 42.3 |